## Ladder of single atoms of O and Si, Si8O9, computed

Start (Å):
O 0.09 0.02 0.06
Si 0.01 1.54 0.05
O 0.08 3.11 -0.09
Si 0.12 4.63 0.03
O -0.02 6.11 -0.03
Si 0.06 7.62 0.11
O -0.07 9.23 0.06
Si 3.29 -0.00 -0.03
O 3.32 1.47 -0.02
Si 3.31 3.03 -0.05
O 3.30 4.62 0.07
Si 3.27 6.12 -0.13
O 3.22 7.72 0.00
Si 3.25 9.18 0.03
O 1.63 1.78 0.06
Si 1.66 4.80 -0.07
O 1.55 7.80 -0.03

Relaxed: Si8O9
Energy released: 3820 kJ/mol, ±2%